# Conformers, computed (gas phase, atoms numbered as in the SMILES, hydrogens last, ±0.004 eV)

## Cc1nc(C(N)=O)cs1

conformer,shape,energy above the lowest (eV)
1,N3-C4-C5-N6 0°; C4-C5-N6-H13 -180°,0.000
2,N3-C4-C5-N6 -155°; C4-C5-N6-H13 27°,0.304

## C[Si](C)(C)[C@H](Cl)Oc1ccoc1

conformer,shape,energy above the lowest (eV)
1,C1-Si2-C5-Cl6 62°; Si2-C5-O7-C8 -166°; C5-O7-C8-C9 170°,0.000
2,C1-Si2-C5-Cl6 -178°; Si2-C5-O7-C8 -164°; C5-O7-C8-C9 -9°,0.046
3,C1-Si2-C5-Cl6 -64°; Si2-C5-O7-C8 50°; C5-O7-C8-C9 -123°,0.104
4,C1-Si2-C5-Cl6 179°; Si2-C5-O7-C8 49°; C5-O7-C8-C9 69°,0.109

## C=C(C)COC(=O)CP(C)C

conformer,shape,energy above the lowest (eV)
1,C1-C2-C4-O5 -125°; C2-C4-O5-C6 -174°; C4-O5-C6-O7 -2°; O5-C6-C8-P9 -98°; C6-C8-P9-C10 -61°,0.000
2,C1-C2-C4-O5 -124°; C2-C4-O5-C6 -172°; C4-O5-C6-O7 -1°; O5-C6-C8-P9 -97°; C6-C8-P9-C10 -59°,0.000
3,C1-C2-C4-O5 122°; C2-C4-O5-C6 176°; C4-O5-C6-O7 -2°; O5-C6-C8-P9 -98°; C6-C8-P9-C10 -62°,0.008
4,C1-C2-C4-O5 2°; C2-C4-O5-C6 -176°; C4-O5-C6-O7 -1°; O5-C6-C8-P9 -96°; C6-C8-P9-C10 40°,0.015
5,C1-C2-C4-O5 1°; C2-C4-O5-C6 -172°; C4-O5-C6-O7 -2°; O5-C6-C8-P9 -95°; C6-C8-P9-C10 -58°,0.016